Bonds broken and formed (computed, gas phase, 298.15 K, bond dissociation enthalpies in kJ/mol, ±2 kJ/mol)

CC(C)CC(=O)CC(O)CF + C -> CCC(O)CF + CC(C)CC=O
Broken: C-C in CC(C)CC(=O)CC(O)CF 358.6, C-H in C 438.0
Formed: C-C in CCC(O)CF 379.3, C-H in CC(C)CC=O 372.3
ΔH = 796.6 - 751.6 = 45.0 kJ/mol